Conformers (calculated, gas phase, atoms numbered as in the SMILES, hydrogens last, from a machine-learned potential, ±0.1 kcal/mol)

**OCC#CBr**

{"conformer": "1", "shape": "H6-O1-C2-C3 -53°", "energy_above_the_lowest_kcal_per_mol": 0.00}
{"conformer": "2", "shape": "H6-O1-C2-C3 179°", "energy_above_the_lowest_kcal_per_mol": 1.56}

8
OCC#CBr conformer 1, 0.00 kcal/mol
O 1.463 -1.021 0.021
C 0.849 0.214 0.339
C -0.518 0.322 -0.178
C -1.651 0.376 -0.588
Br -3.329 0.469 -1.210
H 0.879 -1.726 0.306
H 0.836 0.382 1.418
H 1.472 0.984 -0.109

8
OCC#CBr conformer 2, 1.56 kcal/mol
O 0.032 0.825 1.454
C -0.590 0.437 0.239
C 0.310 -0.449 -0.493
C 1.035 -1.181 -1.117
Br 2.120 -2.268 -2.038
H -0.567 1.419 1.911
H -1.528 -0.090 0.429
H -0.811 1.307 -0.385

**OCC#CCCF**

{"conformer": "1", "shape": "H8-O1-C2-C3 -51°; C4-C5-C6-F7 179°", "energy_above_the_lowest_kcal_per_mol": 0.00}
{"conformer": "2", "shape": "H8-O1-C2-C3 -50°; C4-C5-C6-F7 65°", "energy_above_the_lowest_kcal_per_mol": 0.62}
{"conformer": "3", "shape": "H8-O1-C2-C3 -51°; C4-C5-C6-F7 -66°", "energy_above_the_lowest_kcal_per_mol": 0.84}
{"conformer": "4", "shape": "H8-O1-C2-C3 180°; C4-C5-C6-F7 -180°", "energy_above_the_lowest_kcal_per_mol": 1.49}
{"conformer": "5", "shape": "H8-O1-C2-C3 180°; C4-C5-C6-F7 -66°", "energy_above_the_lowest_kcal_per_mol": 2.22}

14
OCC#CCCF conformer 1, 0.00 kcal/mol
O -2.638 1.757 0.501
C -2.515 0.364 0.262
C -1.123 -0.090 0.234
C 0.027 -0.455 0.257
C 1.430 -0.862 0.225
C 2.174 -0.127 -0.873
F 3.500 -0.528 -0.864
H -2.118 1.967 1.278
H -3.064 -0.211 1.012
H -2.984 0.183 -0.702
H 1.906 -0.652 1.183
H 1.502 -1.935 0.052
H 2.145 0.949 -0.714
H 1.757 -0.360 -1.851

14
OCC#CCCF conformer 2, 0.62 kcal/mol
O -2.026 0.365 2.324
C -2.020 1.110 1.118
C -0.887 0.774 0.253
C 0.036 0.442 -0.450
C 1.168 0.026 -1.274
C 1.879 -1.185 -0.705
F 1.033 -2.281 -0.726
H -1.919 -0.561 2.096
H -2.950 0.966 0.564
H -1.968 2.156 1.413
H 0.832 -0.204 -2.285
H 1.892 0.840 -1.347
H 2.178 -1.017 0.328
H 2.752 -1.431 -1.308

14
OCC#CCCF conformer 3, 0.84 kcal/mol
O 1.505 3.053 -0.025
C 1.572 1.838 0.704
C 0.685 0.802 0.168
C -0.034 -0.038 -0.313
C -0.933 -1.053 -0.856
C -1.485 -1.974 0.213
F -0.460 -2.725 0.761
H 1.626 2.845 -0.953
H 1.279 2.085 1.722
H 2.595 1.457 0.736
H -0.417 -1.652 -1.606
H -1.775 -0.565 -1.351
H -1.948 -1.407 1.018
H -2.208 -2.666 -0.217

14
OCC#CCCF conformer 4, 1.49 kcal/mol
O 0.166 0.322 -2.982
C 0.263 -0.914 -2.287
C 0.134 -0.664 -0.854
C 0.032 -0.499 0.336
C -0.097 -0.229 1.765
C -0.281 1.257 2.007
F -0.393 1.478 3.371
H 0.253 0.134 -3.918
H -0.527 -1.600 -2.601
H 1.225 -1.395 -2.479
H -0.953 -0.765 2.175
H 0.792 -0.570 2.296
H -1.187 1.623 1.529
H 0.575 1.823 1.642

**OCC#CCc1ccncc1**

{"conformer": "1", "shape": "H12-O1-C2-C3 -51°; C4-C5-C6-C7 92°", "energy_above_the_lowest_kcal_per_mol": 0.00}
{"conformer": "2", "shape": "H12-O1-C2-C3 51°; C4-C5-C6-C7 93°", "energy_above_the_lowest_kcal_per_mol": 0.15}
{"conformer": "3", "shape": "H12-O1-C2-C3 -179°; C4-C5-C6-C7 -13°", "energy_above_the_lowest_kcal_per_mol": 0.81}
{"conformer": "4", "shape": "H12-O1-C2-C3 -177°; C4-C5-C6-C7 94°", "energy_above_the_lowest_kcal_per_mol": 1.58}
{"conformer": "5", "shape": "H12-O1-C2-C3 -180°; C4-C5-C6-C7 -90°", "energy_above_the_lowest_kcal_per_mol": 1.63}

**OCC#CCl**

{"conformer": "1", "shape": "H6-O1-C2-C3 54°", "energy_above_the_lowest_kcal_per_mol": 0.00}
{"conformer": "2", "shape": "H6-O1-C2-C3 -179°", "energy_above_the_lowest_kcal_per_mol": 1.52}

8
OCC#CCl conformer 1, 0.00 kcal/mol
O -1.372 0.234 1.089
C -0.053 -0.238 0.886
C 0.474 0.094 -0.441
C 0.875 0.356 -1.547
Cl 1.429 0.725 -3.042
H -1.917 -0.088 0.368
H 0.007 -1.319 1.034
H 0.557 0.235 1.652

8
OCC#CCl conformer 2, 1.52 kcal/mol
O -0.547 1.516 0.372
C 0.060 0.568 -0.493
C 0.118 -0.722 0.187
C 0.170 -1.795 0.730
Cl 0.233 -3.249 1.477
H -0.595 2.350 -0.098
H 1.075 0.875 -0.760
H -0.514 0.455 -1.416

**OCC#Cc1ccc(F)cc1**

{"conformer": "1", "shape": "H12-O1-C2-C3 49°", "energy_above_the_lowest_kcal_per_mol": 0.00}
{"conformer": "2", "shape": "H12-O1-C2-C3 177°", "energy_above_the_lowest_kcal_per_mol": 1.67}

18
OCC#Cc1ccc(F)cc1 conformer 1, 0.00 kcal/mol
O 3.704 1.753 -1.502
C 3.312 1.574 -0.152
C 2.006 0.925 -0.019
C 0.915 0.411 0.059
C -0.368 -0.214 0.153
C -1.322 0.259 1.061
C -2.566 -0.347 1.159
C -2.843 -1.426 0.338
F -4.044 -2.016 0.428
C -1.926 -1.919 -0.573
C -0.683 -1.307 -0.660
H 2.969 2.154 -1.970
H 4.082 0.956 0.304
H 3.293 2.528 0.381
H -1.081 1.103 1.690
H -3.314 0.003 1.854
H -2.185 -2.764 -1.192
H 0.053 -1.674 -1.360

18
OCC#Cc1ccc(F)cc1 conformer 2, 1.67 kcal/mol
O 3.792 -1.915 -0.062
C 3.527 -0.565 -0.413
C 2.099 -0.307 -0.258
C 0.920 -0.075 -0.137
C -0.478 0.180 0.021
C -1.333 -0.834 0.465
C -2.690 -0.594 0.625
C -3.178 0.668 0.336
F -4.490 0.905 0.488
C -2.362 1.694 -0.105
C -1.006 1.444 -0.261
H 4.726 -2.076 -0.209
H 3.814 -0.366 -1.449
H 4.085 0.122 0.229
H -0.926 -1.810 0.683
H -3.365 -1.364 0.968
H -2.787 2.664 -0.317
H -0.348 2.229 -0.603

**OCCC#CCCCl**

{"conformer": "1", "shape": "H9-O1-C2-C3 -62°; O1-C2-C3-C4 59°; C5-C6-C7-Cl8 62°", "energy_above_the_lowest_kcal_per_mol": 0.00}
{"conformer": "2", "shape": "H9-O1-C2-C3 57°; O1-C2-C3-C4 -60°; C5-C6-C7-Cl8 180°", "energy_above_the_lowest_kcal_per_mol": 0.45}
{"conformer": "3", "shape": "H9-O1-C2-C3 -55°; O1-C2-C3-C4 60°; C5-C6-C7-Cl8 66°", "energy_above_the_lowest_kcal_per_mol": 1.33}
{"conformer": "4", "shape": "H9-O1-C2-C3 71°; O1-C2-C3-C4 178°; C5-C6-C7-Cl8 -179°", "energy_above_the_lowest_kcal_per_mol": 1.70}

17
OCCC#CCCCl conformer 1, 0.00 kcal/mol
O 1.068 1.905 1.115
C 0.818 2.393 -0.184
C 1.129 1.352 -1.260
C 0.323 0.154 -1.038
C -0.374 -0.780 -0.724
C -1.187 -1.895 -0.248
C -0.867 -2.248 1.195
Cl -1.211 -0.879 2.289
H 0.485 1.153 1.266
H -0.220 2.720 -0.288
H 1.465 3.257 -0.317
H 0.925 1.771 -2.247
H 2.188 1.095 -1.217
H -1.006 -2.782 -0.859
H -2.245 -1.649 -0.336
H 0.185 -2.486 1.317
H -1.475 -3.080 1.537

17
OCCC#CCCCl conformer 2, 0.45 kcal/mol
O 0.478 3.047 0.141
C 1.346 2.410 -0.772
C 0.670 1.243 -1.486
C 0.234 0.229 -0.527
C -0.108 -0.549 0.331
C -0.551 -1.552 1.299
C -1.402 -2.607 0.609
Cl -1.942 -3.834 1.785
H 0.174 2.379 0.762
H 1.631 3.167 -1.498
H 2.251 2.055 -0.270
H -0.192 1.615 -2.041
H 1.365 0.803 -2.203
H -1.132 -1.083 2.092
H 0.309 -2.031 1.767
H -0.838 -3.125 -0.160
H -2.292 -2.168 0.170

17
OCCC#CCCCl conformer 3, 1.33 kcal/mol
O -1.326 -1.288 -2.508
C 0.060 -1.527 -2.387
C 0.803 -0.319 -1.821
C 0.292 0.029 -0.495
C -0.197 0.284 0.578
C -0.726 0.623 1.897
C 0.302 1.301 2.789
Cl 0.764 2.900 2.154
H -1.645 -1.014 -1.643
H 0.253 -2.400 -1.757
H 0.420 -1.741 -3.391
H 1.869 -0.541 -1.762
H 0.675 0.529 -2.493
H -1.057 -0.286 2.403
H -1.596 1.272 1.795
H 1.212 0.712 2.858
H -0.104 1.465 3.783

17
OCCC#CCCCl conformer 4, 1.70 kcal/mol
O 3.605 1.620 0.414
C 2.419 0.884 0.644
C 1.301 1.298 -0.309
C 0.092 0.508 -0.088
C -0.883 -0.163 0.150
C -2.075 -0.980 0.371
C -2.426 -1.758 -0.887
Cl -3.893 -2.736 -0.620
H 3.466 2.521 0.710
H 2.673 -0.160 0.477
H 2.081 0.985 1.678
H 1.076 2.358 -0.168
H 1.649 1.177 -1.335
H -2.917 -0.347 0.652
H -1.907 -1.677 1.192
H -1.629 -2.441 -1.163
H -2.632 -1.090 -1.718